Calculated bond dissociation enthalpies (isolated molecules, 298.15 K, ±0.02 eV)

CC(=O)CC(N)CCc1ccccc1:

{"bond": "C-C", "radicals_formed": "[CH2]C(N)CC(C)=O + benzyl radical, [CH2]c1ccccc1", "bond_dissociation_enthalpy_ev": 3.365}
{"bond": "C-C", "radicals_formed": "[CH2]C(C)=O + N[CH]CCc1ccccc1", "bond_dissociation_enthalpy_ev": 3.388}
{"bond": "C-C", "radicals_formed": "CC(=O)C[CH]N + [CH2]Cc1ccccc1", "bond_dissociation_enthalpy_ev": 3.597}
{"bond": "C-C", "radicals_formed": "methyl radical, [CH3] + NC(C[C]=O)CCc1ccccc1", "bond_dissociation_enthalpy_ev": 3.675}
{"bond": "C-C", "radicals_formed": "acetyl radical, C[C]=O + [CH2]C(N)CCc1ccccc1", "bond_dissociation_enthalpy_ev": 3.678}
{"bond": "C-N", "radicals_formed": "CC(=O)C[CH]CCc1ccccc1 + amino radical, [NH2]", "bond_dissociation_enthalpy_ev": 3.698}
{"bond": "C-H", "radicals_formed": "CC(=O)CC(N)C[CH]c1ccccc1 + hydrogen atom, [H]", "bond_dissociation_enthalpy_ev": 3.764}
{"bond": "C-H", "radicals_formed": "CC(=O)C[C](N)CCc1ccccc1 + hydrogen atom, [H]", "bond_dissociation_enthalpy_ev": 3.957}
{"bond": "C-H", "radicals_formed": "CC(=O)[CH]C(N)CCc1ccccc1 + hydrogen atom, [H]", "bond_dissociation_enthalpy_ev": 4.052}
{"bond": "C-H", "radicals_formed": "[CH2]C(=O)CC(N)CCc1ccccc1 + hydrogen atom, [H]", "bond_dissociation_enthalpy_ev": 4.180}
{"bond": "C-H", "radicals_formed": "CC(=O)CC(N)[CH]Cc1ccccc1 + hydrogen atom, [H]", "bond_dissociation_enthalpy_ev": 4.298}
{"bond": "N-H", "radicals_formed": "CC(=O)CC([NH])CCc1ccccc1 + hydrogen atom, [H]", "bond_dissociation_enthalpy_ev": 4.363}
{"bond": "C-C", "radicals_formed": "[CH2]CC(N)CC(C)=O + phenyl radical, [c]1ccccc1", "bond_dissociation_enthalpy_ev": 4.423}
{"bond": "C-H", "radicals_formed": "CC(=O)CC(N)CCc1c[c]ccc1 + hydrogen atom, [H]", "bond_dissociation_enthalpy_ev": 4.876}
{"bond": "C-H", "radicals_formed": "CC(=O)CC(N)CCc1[c]cccc1 + hydrogen atom, [H]", "bond_dissociation_enthalpy_ev": 4.878}
{"bond": "C-H", "radicals_formed": "CC(=O)CC(N)CCc1cc[c]cc1 + hydrogen atom, [H]", "bond_dissociation_enthalpy_ev": 4.895}

CC(=O)CC(N)CO:

{"bond": "C-C", "radicals_formed": "[CH2]C(C)=O + N[CH]CO", "bond_dissociation_enthalpy_ev": 3.471}
{"bond": "C-C", "radicals_formed": "CC(=O)C[CH]N + [CH2]O", "bond_dissociation_enthalpy_ev": 3.555}
{"bond": "C-C", "radicals_formed": "acetyl radical, C[C]=O + [CH2]C(N)CO", "bond_dissociation_enthalpy_ev": 3.684}
{"bond": "C-C", "radicals_formed": "methyl radical, [CH3] + NC(CO)C[C]=O", "bond_dissociation_enthalpy_ev": 3.698}
{"bond": "C-N", "radicals_formed": "CC(=O)C[CH]CO + amino radical, [NH2]", "bond_dissociation_enthalpy_ev": 3.817}
{"bond": "C-H", "radicals_formed": "CC(=O)C[C](N)CO + hydrogen atom, [H]", "bond_dissociation_enthalpy_ev": 4.003}
{"bond": "C-H", "radicals_formed": "CC(=O)[CH]C(N)CO + hydrogen atom, [H]", "bond_dissociation_enthalpy_ev": 4.061}
{"bond": "C-H", "radicals_formed": "CC(=O)CC(N)[CH]O + hydrogen atom, [H]", "bond_dissociation_enthalpy_ev": 4.077}
{"bond": "C-H", "radicals_formed": "[CH2]C(=O)CC(N)CO + hydrogen atom, [H]", "bond_dissociation_enthalpy_ev": 4.180}
{"bond": "C-O", "radicals_formed": "[CH2]C(N)CC(C)=O + hydroxyl radical, [OH]", "bond_dissociation_enthalpy_ev": 4.195}
{"bond": "N-H", "radicals_formed": "CC(=O)CC([NH])CO + hydrogen atom, [H]", "bond_dissociation_enthalpy_ev": 4.389}
{"bond": "O-H", "radicals_formed": "CC(=O)CC(N)C[O] + hydrogen atom, [H]", "bond_dissociation_enthalpy_ev": 4.629}